## Tautomers (calculated, isolated molecules, 298.15 K, from a machine-learned potential, ±0.5 kcal/mol)

tautomer A	tautomer B	ΔH (A to B) (kcal/mol)	ΔG (A to B) (kcal/mol)	B at equilibrium (%)
C=C(O)c1cccc(C#N)c1	CC(=O)c1cccc(C#N)c1	-11.6	-12.0	>99
C=C(O)c1cccc(C(C)(C)C)c1	CC(=O)c1cccc(C(C)(C)C)c1	-12.6	-12.9	>99
C=C(O)c1cccc(C(C)=O)c1	CC(=O)c1cccc(C(C)=O)c1	-12.2	-12.6	>99
C=C(O)c1cccc(C(=C)O)c1	CC(=O)c1cccc(C(C)=O)c1	-24.6	-25.4	>99